# Computed reaction thermochemistry (isolated molecules, 298.15 K, from a machine-learned potential, ±4 kJ/mol)

| reaction | reaction enthalpy (kJ/mol) |
| --- | --- |
| O=C(O)CC(=O)OC(=O)Cc1ccco1 + O[N+](=O)[O-] -> O=C(O)CC(=O)OC(=O)Cc1cc([N+](=O)[O-])co1 + O | -113 |
| O=C(O)CC(=O)OC(=O)Cc1ccco1 + C -> CCC(=O)O + O=COC(=O)Cc1ccco1 | 22 |